**Calculated conformers (gas phase, atoms numbered as in the SMILES, hydrogens last, from a machine-learned potential, ±0.1 kcal/mol)**

CN(C)c1cccc(CC(N)=O)c1:

conformer	shape	relative energy (kcal/mol)
1	C1-N2-C4-C5 164°; C7-C8-C9-C10 94°; C8-C9-C10-N11 -24°; C9-C10-N11-H25 176°	0.00
2	C1-N2-C4-C5 16°; C7-C8-C9-C10 -90°; C8-C9-C10-N11 22°; C9-C10-N11-H25 -9°	0.04
3	C1-N2-C4-C5 18°; C7-C8-C9-C10 -96°; C8-C9-C10-N11 27°; C9-C10-N11-H25 -177°	0.05
4	C1-N2-C4-C5 17°; C7-C8-C9-C10 -93°; C8-C9-C10-N11 3°; C9-C10-N11-H25 2°	0.09

Nc1ccc(CC(=O)NCc2cccs2)cc1:

conformer	shape	relative energy (kcal/mol)
1	H18-N1-C2-C3 -156°; C4-C5-C6-C7 -67°; C5-C6-C7-O8 154°; C6-C7-N9-C10 171°; C7-N9-C10-C11 -86°	0.00
2	H18-N1-C2-C3 -26°; C4-C5-C6-C7 -80°; C5-C6-C7-O8 174°; C6-C7-N9-C10 173°; C7-N9-C10-C11 -81°	0.02
3	H18-N1-C2-C3 -156°; C4-C5-C6-C7 -89°; C5-C6-C7-O8 -180°; C6-C7-N9-C10 175°; C7-N9-C10-C11 -81°	0.08
4	H18-N1-C2-C3 27°; C4-C5-C6-C7 -103°; C5-C6-C7-O8 -156°; C6-C7-N9-C10 -173°; C7-N9-C10-C11 82°	0.14
5	H18-N1-C2-C3 -156°; C4-C5-C6-C7 -75°; C5-C6-C7-O8 161°; C6-C7-N9-C10 176°; C7-N9-C10-C11 -130°	0.33

COCCC(=C=O)CN:

conformer	shape	relative energy (kcal/mol)
1	C1-O2-C3-C4 -178°; O2-C3-C4-C5 72°; C3-C4-C5-C6 124°; C4-C5-C8-N9 -52°; C5-C8-N9-H19 -54°	0.00
2	C1-O2-C3-C4 -177°; O2-C3-C4-C5 -69°; C3-C4-C5-C6 -109°; C4-C5-C8-N9 -83°; C5-C8-N9-H19 -62°; hydrogen bond N9-H···O2 2.13 Å	0.33
3	C1-O2-C3-C4 -178°; O2-C3-C4-C5 66°; C3-C4-C5-C6 -102°; C4-C5-C8-N9 62°; C5-C8-N9-H19 67°	1.12
4	C1-O2-C3-C4 -180°; O2-C3-C4-C5 62°; C3-C4-C5-C6 -125°; C4-C5-C8-N9 56°; C5-C8-N9-H19 -176°	1.18
5	C1-O2-C3-C4 178°; O2-C3-C4-C5 -71°; C3-C4-C5-C6 -103°; C4-C5-C8-N9 -84°; C5-C8-N9-H19 65°; hydrogen bond N9-H···O2 2.12 Å	1.27

CC[C@](C)(CSC)c1cccc(C)c1:

conformer	shape	relative energy (kcal/mol)
1	C1-C2-C3-C4 -64°; C2-C3-C5-S6 179°; C3-C5-S6-C7 88°; C2-C3-C8-C9 48°	0.00
2	C1-C2-C3-C4 -65°; C2-C3-C5-S6 59°; C3-C5-S6-C7 -97°; C2-C3-C8-C9 -128°	1.64
3	C1-C2-C3-C4 -65°; C2-C3-C5-S6 180°; C3-C5-S6-C7 177°; C2-C3-C8-C9 56°	1.65
4	C1-C2-C3-C4 -66°; C2-C3-C5-S6 180°; C3-C5-S6-C7 179°; C2-C3-C8-C9 -123°	1.65
5	C1-C2-C3-C4 -65°; C2-C3-C5-S6 -180°; C3-C5-S6-C7 -102°; C2-C3-C8-C9 -123°	1.79

C=Cc1cccc(NCCC)c1:

conformer	shape	relative energy (kcal/mol)
1	C1-C2-C3-C4 2°; C6-C7-N8-C9 -18°; C7-N8-C9-C10 -174°; N8-C9-C10-C11 -179°	0.00
2	C1-C2-C3-C4 -172°; C6-C7-N8-C9 19°; C7-N8-C9-C10 174°; N8-C9-C10-C11 180°	0.13
3	C1-C2-C3-C4 -7°; C6-C7-N8-C9 -165°; C7-N8-C9-C10 177°; N8-C9-C10-C11 64°	0.37
4	C1-C2-C3-C4 6°; C6-C7-N8-C9 -17°; C7-N8-C9-C10 -174°; N8-C9-C10-C11 66°	0.43
5	C1-C2-C3-C4 10°; C6-C7-N8-C9 17°; C7-N8-C9-C10 -89°; N8-C9-C10-C11 -64°	0.65

COc1ncc([Si](C)(C)CC(F)(F)F)[nH]1:

conformer	shape	relative energy (kcal/mol)
1	C1-O2-C3-N4 0°; C5-C6-Si7-C8 10°; C6-Si7-C10-C11 81°; Si7-C10-C11-F12 -170°	0.00
2	C1-O2-C3-N4 0°; C5-C6-Si7-C8 9°; C6-Si7-C10-C11 -169°; Si7-C10-C11-F12 -173°	1.25
3	C1-O2-C3-N4 0°; C5-C6-Si7-C8 -123°; C6-Si7-C10-C11 -180°; Si7-C10-C11-F12 -60°	1.64
4	C1-O2-C3-N4 -1°; C5-C6-Si7-C8 -139°; C6-Si7-C10-C11 -80°; Si7-C10-C11-F12 174°	2.24